Calculated conformers (isolated molecules, atoms numbered as in the SMILES, hydrogens last, ±0.4 kJ/mol)

C#CN1C[C@H]2[C@H](CC[C@@H]2OCC)[C@H]1C(F)F:

conformer: shape | energy above the lowest (kJ/mol)
- 1: C8-C9-O10-C11 71°; C9-O10-C11-C12 -99°; C6-C13-C14-F15 49° | 0.00
- 2: C8-C9-O10-C11 164°; C9-O10-C11-C12 92°; C6-C13-C14-F15 48° | 1.69
- 3: C8-C9-O10-C11 72°; C9-O10-C11-C12 176°; C6-C13-C14-F15 52° | 2.96
- 4: C8-C9-O10-C11 71°; C9-O10-C11-C12 175°; C6-C13-C14-F15 51° | 3.08
- 5: C8-C9-O10-C11 -49°; C9-O10-C11-C12 -170°; C6-C13-C14-F15 48° | 3.22

C#CN1C[C@H]2C[C@H](CO)O[C@@H]2C1:

- 1: C6-C7-C8-O9 -173°; C7-C8-O9-H22 51° | 0.00
- 2: C6-C7-C8-O9 -46°; C7-C8-O9-H22 -167° | 6.76
- 3: C6-C7-C8-O9 68°; C7-C8-O9-H22 73° | 7.03
- 4: C6-C7-C8-O9 74°; C7-C8-O9-H22 -73° | 9.82
- 5: C6-C7-C8-O9 -49°; C7-C8-O9-H22 84° | 11.74

C#CN1C[C@H]2C[C@@H](CO)O[C@@H]2C1:

- 1: C6-C7-C8-O9 178°; C7-C8-O9-H22 -50° | 0.00
- 2: C6-C7-C8-O9 62°; C7-C8-O9-H22 63° | 0.12
- 3: C6-C7-C8-O9 178°; C7-C8-O9-H22 -51° | 0.90
- 4: C6-C7-C8-O9 52°; C7-C8-O9-H22 163° | 7.14
- 5: C6-C7-C8-O9 -61°; C7-C8-O9-H22 -176° | 9.08

C#CN1C[C@H]2CCCCS[C@@]2(C(C)=O)C[C@H]1S(N)(=O)=O:

- 1: S10-C11-C12-C13 80°; C15-C16-S17-N18 -178°; C16-S17-N18-H39 -104° | 0.00
- 2: S10-C11-C12-C13 77°; C15-C16-S17-N18 78°; C16-S17-N18-H39 -136° | 7.33
- 3: S10-C11-C12-C13 78°; C15-C16-S17-N18 79°; C16-S17-N18-H39 105° | 9.90
- 4: S10-C11-C12-C13 -72°; C15-C16-S17-N18 -166°; C16-S17-N18-H39 -92° | 12.03
- 5: S10-C11-C12-C13 78°; C15-C16-S17-N18 78°; C16-S17-N18-H39 -137° | 18.31

C#CN1C[C@H]2CN[C@H]21:

- 1: differs in other angles | 0.00
- 2: differs in other angles | 5.14
- 3: differs in other angles | 17.31

16
C#CN1C[C@H]2CN[C@H]21 conformer 1, 0.00 kJ/mol
C -2.78 0.45 1.76
C -1.73 0.18 1.23
N -0.57 -0.12 0.63
C 0.66 0.68 0.90
C 1.03 0.57 -0.58
C 1.51 -0.83 -1.01
N 0.15 -1.14 -1.52
C -0.40 0.02 -0.85
H -3.70 0.64 2.25
H 0.42 1.70 1.20
H 1.33 0.23 1.62
H 1.45 1.43 -1.09
H 1.83 -1.44 -0.16
H 2.27 -0.87 -1.79
H -0.25 -2.03 -1.26
H -1.23 0.52 -1.33

16
C#CN1C[C@H]2CN[C@H]21 conformer 2, 5.14 kJ/mol
C -0.10 -0.82 -3.12
C -0.44 -0.39 -2.04
N -0.85 0.10 -0.86
C -1.13 -0.76 0.31
C -0.53 0.32 1.24
C 0.94 0.09 1.61
N 1.33 0.48 0.23
C -0.01 1.00 -0.06
H 0.19 -1.20 -4.07
H -0.55 -1.69 0.31
H -2.19 -0.98 0.43
H -1.19 0.79 1.95
H 1.28 0.79 2.37
H 1.23 -0.92 1.89
H 2.09 1.14 0.14
H -0.08 2.05 -0.33

16
C#CN1C[C@H]2CN[C@H]21 conformer 3, 17.31 kJ/mol
C -2.02 2.73 0.09
C -1.24 1.82 0.23
N -0.38 0.80 0.37
C 1.01 0.86 -0.16
C 0.87 -0.60 -0.63
C 1.01 -1.69 0.46
N -0.45 -1.60 0.79
C -0.62 -0.53 -0.20
H -2.72 3.53 0.02
H 1.76 1.07 0.59
H 1.10 1.56 -0.99
H 1.20 -0.84 -1.63
H 1.31 -2.66 0.07
H 1.64 -1.42 1.30
H -0.95 -2.43 0.54
H -1.50 -0.59 -0.85

C#CN1CC[C@H](C(=O)N[C@H]2CCNC[C@H]2/C=N/OC(C)=O)[C@@H]1Cl:

- 1: C5-C6-C7-O8 158°; C6-C7-N9-C10 -169°; C7-N9-C10-C11 61°; C14-C15-C16-N17 -161°; C16-N17-O18-C19 166°; N9 on C10 equatorial; C16 on C15 axial; hydrogen bond N9-H···N17 2.10 Å | 0.00
- 2: C5-C6-C7-O8 -3°; C6-C7-N9-C10 164°; C7-N9-C10-C11 151°; C14-C15-C16-N17 133°; C16-N17-O18-C19 174°; N9 on C10 equatorial; C16 on C15 axial; hydrogen bond N9-H···N17 2.23 Å | 3.99
- 3: C5-C6-C7-O8 6°; C6-C7-N9-C10 -176°; C7-N9-C10-C11 147°; C14-C15-C16-N17 -112°; C16-N17-O18-C19 179°; N9 on C10 axial; C16 on C15 equatorial | 14.87
- 4: C5-C6-C7-O8 0°; C6-C7-N9-C10 -180°; C7-N9-C10-C11 159°; C14-C15-C16-N17 -12°; C16-N17-O18-C19 -172°; N9 on C10 equatorial; C16 on C15 axial | 15.97